## Computed conformers (isolated molecules, atoms numbered as in the SMILES, hydrogens last, machine-learned potential, ±0.004 eV)

### C[C@H](O)C(=O)OCS(C)(=O)=O

{"conformer": "1", "shape": "C1-C2-O3-H16 -101°; C1-C2-C4-O5 106°; C2-C4-O6-C7 173°; C4-O6-C7-S8 -75°; O6-C7-S8-C9 108°; hydrogen bond O3-H···O5 2.14 Å", "delta_e_ev": 0.000}
{"conformer": "2", "shape": "C1-C2-O3-H16 -119°; C1-C2-C4-O5 116°; C2-C4-O6-C7 179°; C4-O6-C7-S8 -93°; O6-C7-S8-C9 76°; hydrogen bond O3-H···O5 2.09 Å", "delta_e_ev": 0.006}
{"conformer": "3", "shape": "C1-C2-O3-H16 -107°; C1-C2-C4-O5 110°; C2-C4-O6-C7 170°; C4-O6-C7-S8 -97°; O6-C7-S8-C9 -66°; hydrogen bond O3-H···O5 2.11 Å", "delta_e_ev": 0.009}
{"conformer": "4", "shape": "C1-C2-O3-H16 -139°; C1-C2-C4-O5 127°; C2-C4-O6-C7 -171°; C4-O6-C7-S8 100°; O6-C7-S8-C9 64°; hydrogen bond O3-H···O5 2.12 Å", "delta_e_ev": 0.026}
{"conformer": "5", "shape": "C1-C2-O3-H16 -133°; C1-C2-C4-O5 126°; C2-C4-O6-C7 -178°; C4-O6-C7-S8 179°; O6-C7-S8-C9 60°; hydrogen bond O3-H···O5 2.09 Å", "delta_e_ev": 0.062}

### CC[C@H](O)C(=O)OCBr

{"conformer": "1", "shape": "C1-C2-C3-O4 65°; C2-C3-O4-H16 -130°; C2-C3-C5-O6 124°; C3-C5-O7-C8 -177°; C5-O7-C8-Br9 84°; hydrogen bond O4-H···O6 2.08 Å", "delta_e_ev": 0.000}
{"conformer": "2", "shape": "C1-C2-C3-O4 -59°; C2-C3-O4-H16 -129°; C2-C3-C5-O6 123°; C3-C5-O7-C8 -177°; C5-O7-C8-Br9 84°; hydrogen bond O4-H···O6 2.08 Å", "delta_e_ev": 0.011}
{"conformer": "3", "shape": "C1-C2-C3-O4 -173°; C2-C3-O4-H16 -88°; C2-C3-C5-O6 91°; C3-C5-O7-C8 175°; C5-O7-C8-Br9 -84°; hydrogen bond O4-H···O6 2.22 Å", "delta_e_ev": 0.038}
{"conformer": "4", "shape": "C1-C2-C3-O4 65°; C2-C3-O4-H16 -126°; C2-C3-C5-O6 122°; C3-C5-O7-C8 180°; C5-O7-C8-Br9 -176°; hydrogen bond O4-H···O6 2.07 Å", "delta_e_ev": 0.080}
{"conformer": "5", "shape": "C1-C2-C3-O4 -59°; C2-C3-O4-H16 -120°; C2-C3-C5-O6 118°; C3-C5-O7-C8 179°; C5-O7-C8-Br9 -174°; hydrogen bond O4-H···O6 2.06 Å", "delta_e_ev": 0.092}

### CC[C@H](O)C(=O)OCC#N

{"conformer": "1", "shape": "C1-C2-C3-O4 65°; C2-C3-O4-H17 -132°; C2-C3-C5-O6 125°; C3-C5-O7-C8 -178°; C5-O7-C8-C9 79°; hydrogen bond O4-H···O6 2.09 Å", "delta_e_ev": 0.000}
{"conformer": "2", "shape": "C1-C2-C3-O4 65°; C2-C3-O4-H17 -126°; C2-C3-C5-O6 122°; C3-C5-O7-C8 -180°; C5-O7-C8-C9 -178°; hydrogen bond O4-H···O6 2.08 Å", "delta_e_ev": 0.000}
{"conformer": "3", "shape": "C1-C2-C3-O4 -61°; C2-C3-O4-H17 -101°; C2-C3-C5-O6 105°; C3-C5-O7-C8 176°; C5-O7-C8-C9 -79°; hydrogen bond O4-H···O6 2.13 Å", "delta_e_ev": 0.002}
{"conformer": "4", "shape": "C1-C2-C3-O4 -59°; C2-C3-O4-H17 -111°; C2-C3-C5-O6 111°; C3-C5-O7-C8 178°; C5-O7-C8-C9 178°; hydrogen bond O4-H···O6 2.09 Å", "delta_e_ev": 0.011}
{"conformer": "5", "shape": "C1-C2-C3-O4 -174°; C2-C3-O4-H17 -86°; C2-C3-C5-O6 91°; C3-C5-O7-C8 174°; C5-O7-C8-C9 -77°; hydrogen bond O4-H···O6 2.24 Å", "delta_e_ev": 0.035}

### CC[C@H](O)C(=O)OCC(C)C

{"conformer": "1", "shape": "C1-C2-C3-O4 65°; C2-C3-O4-H18 -125°; C2-C3-C5-O6 123°; C3-C5-O7-C8 -180°; C5-O7-C8-C9 -177°; hydrogen bond O4-H···O6 2.05 Å", "delta_e_ev": 0.000}
{"conformer": "2", "shape": "C1-C2-C3-O4 65°; C2-C3-O4-H18 -124°; C2-C3-C5-O6 121°; C3-C5-O7-C8 -179°; C5-O7-C8-C9 85°; hydrogen bond O4-H···O6 2.04 Å", "delta_e_ev": 0.001}
{"conformer": "3", "shape": "C1-C2-C3-O4 66°; C2-C3-O4-H18 -126°; C2-C3-C5-O6 123°; C3-C5-O7-C8 179°; C5-O7-C8-C9 -173°; hydrogen bond O4-H···O6 2.05 Å", "delta_e_ev": 0.004}
{"conformer": "4", "shape": "C1-C2-C3-O4 -59°; C2-C3-O4-H18 -118°; C2-C3-C5-O6 117°; C3-C5-O7-C8 179°; C5-O7-C8-C9 -175°; hydrogen bond O4-H···O6 2.04 Å", "delta_e_ev": 0.007}
{"conformer": "5", "shape": "C1-C2-C3-O4 -60°; C2-C3-O4-H18 -115°; C2-C3-C5-O6 114°; C3-C5-O7-C8 -180°; C5-O7-C8-C9 83°; hydrogen bond O4-H···O6 2.04 Å", "delta_e_ev": 0.011}